Heats of reaction, calculated (isolated molecules, 298.15 K, ±0.8 kcal/mol)

reaction: ΔH (kcal/mol)
CS(=O)C=NC(=O)CCCO + chlorine, ClCl ⇌ CS(=O)C=NC(=O)C(Cl)CCO + hydrogen chloride, Cl: -23.0
CC(=O)Nc1cc(C#N)cc([N+](=O)[O-])c1 + methane, C ⇌ ethane, CC + N#Cc1cc(NC=O)cc([N+](=O)[O-])c1: 9.4
Cc1ccc(C(N)(O)Cc2ccc(N)cc2)cc1 + methane, C ⇌ Cc1ccc(C)cc1 + Nc1ccc(CC(N)O)cc1: 6.5
C=CCNC(=O)C(C#N)C[N+](=O)[O-] + methane, C ⇌ C=CCNC(=O)C(C)C#N + nitromethane, C[N+](=O)[O-]: 1.5